Computed positions (pm) and forces (nN, ±0.014), a distorted molecule. Atoms in the order of the SMILES, hydrogens last

O[C@@H]1O[C@H]1[SiH3]

Energy above the relaxed shape: 254 zJ

11
positions, forces
O -175.4 -88.9 -124.7 -10.726 -9.945 -3.302
C -80.2 -12.2 -101.4 10.317 -0.229 5.647
O 60.5 -77.9 -115.5 -2.960 1.916 1.556
C 6.1 -43.9 20.6 0.109 4.229 -4.527
Si 100.4 91.6 99.3 5.346 -1.663 0.629
H -186.7 -192.5 -101.2 2.460 6.659 -0.560
H -92.2 88.0 -142.8 0.488 -0.525 0.160
H -14.9 -120.9 87.8 -1.280 -2.681 0.692
H 60.2 136.6 230.8 -0.833 0.085 0.727
H 247.0 26.7 118.1 -2.494 1.162 -0.068
H 126.8 204.9 15.2 -0.427 0.990 -0.950